## Conformers (computed, isolated molecules, atoms numbered as in the SMILES, hydrogens last, ±0.1 kcal/mol)

### CS(=O)(=O)c1cccc(/C=C/CC2CC2)c1

conformer: shape, relative energy (kcal/mol)
- 1: C1-S2-C5-C6 85°; C8-C9-C10-C11 166°; C10-C11-C12-C13 119°; C11-C12-C13-C14 153°, 0.00
- 2: C1-S2-C5-C6 88°; C8-C9-C10-C11 -15°; C10-C11-C12-C13 -122°; C11-C12-C13-C14 -152°, 0.13
- 3: C1-S2-C5-C6 -86°; C8-C9-C10-C11 -164°; C10-C11-C12-C13 -3°; C11-C12-C13-C14 154°, 0.13
- 4: C1-S2-C5-C6 85°; C8-C9-C10-C11 164°; C10-C11-C12-C13 -119°; C11-C12-C13-C14 83°, 0.30
- 5: C1-S2-C5-C6 89°; C8-C9-C10-C11 12°; C10-C11-C12-C13 120°; C11-C12-C13-C14 -82°, 0.51

### CC(=O)N[C@@H]1C(=O)NC(=O)[C@H]1C(C)C

- 1: C1-C2-N4-C5 -172°; C2-N4-C5-C6 51°; C9-C11-C12-C13 -176°, 0.00
- 2: C1-C2-N4-C5 170°; C2-N4-C5-C6 -173°; C9-C11-C12-C13 49°, 0.55
- 3: C1-C2-N4-C5 -173°; C2-N4-C5-C6 51°; C9-C11-C12-C13 -76°, 0.75
- 4: C1-C2-N4-C5 174°; C2-N4-C5-C6 -176°; C9-C11-C12-C13 60°, 1.96
- 5: C1-C2-N4-C5 171°; C2-N4-C5-C6 -175°; C9-C11-C12-C13 -179°, 3.05

### C=C/C(O)=C/C(=O)Cc1ccc(C(F)(F)F)cc1

- 1: C1-C2-C3-O4 0°; C2-C3-O4-H22 180°; C3-C5-C6-O7 0°; C5-C6-C8-C9 -59°; C6-C8-C9-C10 -64°; hydrogen bond O4-H···O7 1.67 Å, 0.00
- 2: C1-C2-C3-O4 -1°; C2-C3-O4-H22 180°; C3-C5-C6-O7 0°; C5-C6-C8-C9 -165°; C6-C8-C9-C10 108°; hydrogen bond O4-H···O7 1.67 Å, 0.70
- 3: C1-C2-C3-O4 0°; C2-C3-O4-H22 180°; C3-C5-C6-O7 0°; C5-C6-C8-C9 -177°; C6-C8-C9-C10 -82°; hydrogen bond O4-H···O7 1.67 Å, 0.76
- 4: C1-C2-C3-O4 0°; C2-C3-O4-H22 -180°; C3-C5-C6-O7 0°; C5-C6-C8-C9 -179°; C6-C8-C9-C10 -91°; hydrogen bond O4-H···O7 1.67 Å, 0.79
- 5: C1-C2-C3-O4 160°; C2-C3-O4-H22 -180°; C3-C5-C6-O7 0°; C5-C6-C8-C9 56°; C6-C8-C9-C10 65°; hydrogen bond O4-H···O7 1.65 Å, 2.11

### C=C/C(O)=C\C(=O)Cc1ccc(C(F)(F)F)cc1

- 1: C1-C2-C3-O4 11°; C2-C3-O4-H22 11°; C3-C5-C6-O7 2°; C5-C6-C8-C9 71°; C6-C8-C9-C10 65°, 0.00
- 2: C1-C2-C3-O4 12°; C2-C3-O4-H22 11°; C3-C5-C6-O7 0°; C5-C6-C8-C9 72°; C6-C8-C9-C10 64°, 0.02
- 3: C1-C2-C3-O4 -12°; C2-C3-O4-H22 -11°; C3-C5-C6-O7 -3°; C5-C6-C8-C9 -70°; C6-C8-C9-C10 114°, 0.04
- 4: C1-C2-C3-O4 -9°; C2-C3-O4-H22 -8°; C3-C5-C6-O7 -2°; C5-C6-C8-C9 74°; C6-C8-C9-C10 63°, 0.04
- 5: C1-C2-C3-O4 14°; C2-C3-O4-H22 12°; C3-C5-C6-O7 3°; C5-C6-C8-C9 72°; C6-C8-C9-C10 -114°, 0.05